Calculated enthalpies of homolysis (gas phase, 298.15 K, ±0.5 kcal/mol):

**NC(=O)COS(=O)(=O)O**

bond  radicals formed                             enthalpy of homolysis (kcal/mol)
O-S   NC(=O)C[O] + O=[S](=O)O                     86.3
C-O   [CH2]C(N)=O + [O]S(=O)(=O)O                 89.5
C-C   N[C]=O + [CH2]OS(=O)(=O)O                   91.9
C-H   NC(=O)[CH]OS(=O)(=O)O + hydrogen atom, [H]  93.4
O-S   NC(=O)CO[S](=O)=O + hydroxyl radical, [OH]  97.8
C-N   amino radical, [NH2] + O=[C]COS(=O)(=O)O    104.2
O-H   NC(=O)COS([O])(=O)=O + hydrogen atom, [H]   113.7
N-H   [NH]C(=O)COS(=O)(=O)O + hydrogen atom, [H]  115.8

**C=Cc1cc(F)ccn1**

bond  radicals formed                         enthalpy of homolysis (kcal/mol)
C-H   C=[C]c1cc(F)ccn1 + hydrogen atom, [H]   106.7
C-H   C=Cc1cc(F)c[c]n1 + hydrogen atom, [H]   107.2
C-H   [CH]=Cc1cc(F)ccn1 + hydrogen atom, [H]  111.4
C-C   vinyl radical, [CH]=C + Fc1c[c]ncc1     113.0
C-H   C=Cc1[c]c(F)ccn1 + hydrogen atom, [H]   115.3
C-H   C=Cc1cc(F)[c]cn1 + hydrogen atom, [H]   116.3
C-F   C=Cc1c[c]ccn1 + fluorine atom, [F]      126.3

**CC=NCS**

bond  radicals formed                     enthalpy of homolysis (kcal/mol)
C-S   [CH2]N=CC + sulfanyl radical, [SH]  62.7
C-N   CC=[N] + [CH2]S                     68.3
C-H   CC=N[CH]S + hydrogen atom, [H]      82.6
S-H   CC=NC[S] + hydrogen atom, [H]       87.4
C-H   [CH2]C=NCS + hydrogen atom, [H]     90.8
C-C   methyl radical, [CH3] + [CH]=NCS    91.9
C-H   C[C]=NCS + hydrogen atom, [H]       97.4

**CC(=O)OC1C=CC(CCO)C=C1**

bond  radicals formed                                     enthalpy of homolysis (kcal/mol)
C-O   CC([O])=O + OCCC1C=C[CH]C=C1                        65.2
C-C   CC(=O)OC1C=C[CH]C=C1 + [CH2]CO                      66.2
C-H   CC(=O)OC1C=C[C](CCO)C=C1 + hydrogen atom, [H]       74.4
C-H   CC(=O)O[C]1C=CC(CCO)C=C1 + hydrogen atom, [H]       77.9
C-C   [CH2]C1C=CC(OC(C)=O)C=C1 + [CH2]O                   88.2
C-C   methyl radical, [CH3] + O=[C]OC1C=CC(CCO)C=C1       93.6
C-O   [CH2]CC1C=CC(OC(C)=O)C=C1 + hydroxyl radical, [OH]  94.7
C-H   CC(=O)OC1C=CC(C[CH]O)C=C1 + hydrogen atom, [H]      95.5
C-H   [CH2]C(=O)OC1C=CC(CCO)C=C1 + hydrogen atom, [H]     99.1
C-H   CC(=O)OC1C=CC([CH]CO)C=C1 + hydrogen atom, [H]      100.8
C-O   acetyl radical, C[C]=O + [O]C1C=CC(CCO)C=C1         101.1
O-H   CC(=O)OC1C=CC(CC[O])C=C1 + hydrogen atom, [H]       105.9
C-H   CC(=O)OC1C=[C]C(CCO)C=C1 + hydrogen atom, [H]       109.8
C-H   CC(=O)OC1[C]=CC(CCO)C=C1 + hydrogen atom, [H]       111.2

**O=[N+]([O-])C1CCN(S)CC1**

bond  radicals formed                                  enthalpy of homolysis (kcal/mol)
C-N   O=[N+][O-] + SN1CC[CH]CC1                        62.0
N-S   O=[N+]([O-])C1CC[N]CC1 + sulfanyl radical, [SH]  63.5
S-H   O=[N+]([O-])C1CCN([S])CC1 + hydrogen atom, [H]   71.4
C-H   O=[N+]([O-])C1C[CH]N(S)CC1 + hydrogen atom, [H]  93.8
C-H   O=[N+]([O-])[C]1CCN(S)CC1 + hydrogen atom, [H]   94.3
C-H   O=[N+]([O-])C1[CH]CN(S)CC1 + hydrogen atom, [H]  100.5

**NCC1C=CC2=CC=CC21**

bond  radicals formed                              enthalpy of homolysis (kcal/mol)
C-C   [CH2]N + [CH]1C=CC2=CC=CC12                  64.7
C-H   NCC1C=CC2=CC=C[C]21 + hydrogen atom, [H]     74.1
C-H   NC[C]1C=CC2=CC=CC12 + hydrogen atom, [H]     80.6
C-N   amino radical, [NH2] + [CH2]C1C=CC2=CC=CC21  87.5
C-H   N[CH]C1C=CC2=CC=CC21 + hydrogen atom, [H]    92.6
N-H   [NH]CC1C=CC2=CC=CC21 + hydrogen atom, [H]    100.7
C-H   NCC1[C]=CC2=CC=CC21 + hydrogen atom, [H]     113.7
C-H   NCC1C=[C]C2=CC=CC21 + hydrogen atom, [H]     114.5
C-H   NCC1C=CC2=C[C]=CC21 + hydrogen atom, [H]     114.7
C-H   NCC1C=CC2=CC=[C]C21 + hydrogen atom, [H]     115.2
C-H   NCC1C=CC2=[C]C=CC21 + hydrogen atom, [H]     115.5